# Bond dissociation enthalpy by substituent, computed (isolated molecules, 298.15 K, machine-learned potential, ±0.03 eV)

{"substituent": "ethyl", "molecule": "CCc1ccc2ccc(Cl)nc2c1", "product": "CCc1ccc2[c]cc(Cl)nc2c1 + [H]", "bond_dissociation_enthalpy_ev": 4.893}
{"substituent": "isopropyl", "molecule": "CC(C)c1ccc2ccc(Cl)nc2c1", "product": "CC(C)c1ccc2[c]cc(Cl)nc2c1 + [H]", "bond_dissociation_enthalpy_ev": 4.893}
{"substituent": "benzyl", "molecule": "Clc1ccc2ccc(Cc3ccccc3)cc2n1", "product": "Clc1c[c]c2ccc(Cc3ccccc3)cc2n1 + [H]", "bond_dissociation_enthalpy_ev": 4.894}
{"substituent": "acetamido", "molecule": "CC(=O)Nc1ccc2ccc(Cl)nc2c1", "product": "CC(=O)Nc1ccc2[c]cc(Cl)nc2c1 + [H]", "bond_dissociation_enthalpy_ev": 4.898}
{"substituent": "mercapto", "molecule": "Sc1ccc2ccc(Cl)nc2c1", "product": "Sc1ccc2[c]cc(Cl)nc2c1 + [H]", "bond_dissociation_enthalpy_ev": 4.900}
{"substituent": "acetyl", "molecule": "CC(=O)c1ccc2ccc(Cl)nc2c1", "product": "CC(=O)c1ccc2[c]cc(Cl)nc2c1 + [H]", "bond_dissociation_enthalpy_ev": 4.907}
{"substituent": "formyl", "molecule": "O=Cc1ccc2ccc(Cl)nc2c1", "product": "O=Cc1ccc2[c]cc(Cl)nc2c1 + [H]", "bond_dissociation_enthalpy_ev": 4.909}
{"substituent": "trifluoromethyl", "molecule": "FC(F)(F)c1ccc2ccc(Cl)nc2c1", "product": "FC(F)(F)c1ccc2[c]cc(Cl)nc2c1 + [H]", "bond_dissociation_enthalpy_ev": 4.911}

{"substituent": "aminomethyl", "molecule": "NCc1cccc(OCC(F)(F)F)c1", "product": "NCc1cccc([O])c1 + [CH2]C(F)(F)F", "bond_dissociation_enthalpy_ev": 2.814}
{"substituent": "hydroxy", "molecule": "Oc1cccc(OCC(F)(F)F)c1", "product": "[O]c1cccc(O)c1 + [CH2]C(F)(F)F", "bond_dissociation_enthalpy_ev": 2.823}
{"substituent": "isopropyl", "molecule": "CC(C)c1cccc(OCC(F)(F)F)c1", "product": "CC(C)c1cccc([O])c1 + [CH2]C(F)(F)F", "bond_dissociation_enthalpy_ev": 2.829}
{"substituent": "mercapto", "molecule": "FC(F)(F)COc1cccc(S)c1", "product": "[CH2]C(F)(F)F + [O]c1cccc(S)c1", "bond_dissociation_enthalpy_ev": 2.845}
{"substituent": "chloro", "molecule": "FC(F)(F)COc1cccc(Cl)c1", "product": "[CH2]C(F)(F)F + [O]c1cccc(Cl)c1", "bond_dissociation_enthalpy_ev": 2.871}
{"substituent": "ethynyl", "molecule": "C#Cc1cccc(OCC(F)(F)F)c1", "product": "C#Cc1cccc([O])c1 + [CH2]C(F)(F)F", "bond_dissociation_enthalpy_ev": 2.878}
{"substituent": "acetyl", "molecule": "CC(=O)c1cccc(OCC(F)(F)F)c1", "product": "CC(=O)c1cccc([O])c1 + [CH2]C(F)(F)F", "bond_dissociation_enthalpy_ev": 2.892}
{"substituent": "formyl", "molecule": "O=Cc1cccc(OCC(F)(F)F)c1", "product": "[O]c1cccc(C=O)c1 + [CH2]C(F)(F)F", "bond_dissociation_enthalpy_ev": 2.912}

{"substituent": "ethyl", "molecule": "CCc1cc(S(C)(=O)=O)n[nH]1", "product": "CCc1[c]c(S(C)(=O)=O)n[nH]1 + [H]", "bond_dissociation_enthalpy_ev": 5.311}
{"substituent": "benzyl", "molecule": "CS(=O)(=O)c1cc(Cc2ccccc2)[nH]n1", "product": "CS(=O)(=O)c1[c]c(Cc2ccccc2)[nH]n1 + [H]", "bond_dissociation_enthalpy_ev": 5.321}
{"substituent": "mercapto", "molecule": "CS(=O)(=O)c1cc(S)[nH]n1", "product": "CS(=O)(=O)c1[c]c(S)[nH]n1 + [H]", "bond_dissociation_enthalpy_ev": 5.352}
{"substituent": "chloro", "molecule": "CS(=O)(=O)c1cc(Cl)[nH]n1", "product": "CS(=O)(=O)c1[c]c(Cl)[nH]n1 + [H]", "bond_dissociation_enthalpy_ev": 5.361}
{"substituent": "methoxycarbonyl", "molecule": "COC(=O)c1cc(S(C)(=O)=O)n[nH]1", "product": "COC(=O)c1[c]c(S(C)(=O)=O)n[nH]1 + [H]", "bond_dissociation_enthalpy_ev": 5.364}
{"substituent": "acetoxy", "molecule": "CC(=O)Oc1cc(S(C)(=O)=O)n[nH]1", "product": "CC(=O)Oc1[c]c(S(C)(=O)=O)n[nH]1 + [H]", "bond_dissociation_enthalpy_ev": 5.369}
{"substituent": "trifluoromethyl", "molecule": "CS(=O)(=O)c1cc(C(F)(F)F)[nH]n1", "product": "CS(=O)(=O)c1[c]c(C(F)(F)F)[nH]n1 + [H]", "bond_dissociation_enthalpy_ev": 5.375}
{"substituent": "cyano", "molecule": "CS(=O)(=O)c1cc(C#N)[nH]n1", "product": "CS(=O)(=O)c1[c]c(C#N)[nH]n1 + [H]", "bond_dissociation_enthalpy_ev": 5.384}